## Molecules in contact, computed (gas phase, best geometry found, against the relaxed molecules far apart, machine-learned potential, ±0.4 kJ/mol)

pair: energy gained on contact (kJ/mol), closest contact
NO (hydroxylamine) with CCCC (butane): 9.8, H···H 2.12 Å
C=CNC(C)=O with c1ccoc1 (furan): 21.8, H···O 2.23 Å

19
NO and CCCC, energy gained on contact 9.8 kJ/mol
N -0.3161 -0.0567 -2.6165
O 0.8374 -0.9007 -2.7688
H -0.3656 0.4479 -3.4945
H -1.0948 -0.7063 -2.6293
H 1.3674 -0.6603 -2.0057
C 1.7583 0.3660 0.2439
C 0.5356 -0.3478 0.8018
C -0.5979 0.6139 1.1259
C -1.8187 -0.0976 1.6896
H 2.1722 1.0610 0.9745
H 1.4905 0.9496 -0.6394
H 2.5520 -0.3339 -0.0223
H 0.8103 -0.9027 1.7024
H 0.1753 -1.0871 0.0817
H -0.2425 1.3613 1.8402
H -0.8691 1.1525 0.2154
H -2.2063 -0.8241 0.9745
H -1.5677 -0.6365 2.6038
H -2.6203 0.6017 1.9229

22
C=CNC(C)=O and c1ccoc1, energy gained on contact 21.8 kJ/mol
C -0.6090 2.2549 2.2039
C -0.8781 2.2838 0.8971
N -0.1627 1.5699 -0.0564
C -0.5403 1.5088 -1.3752
C 0.3217 0.6055 -2.2199
O -1.4814 2.1386 -1.8144
H -1.2060 2.8370 2.8862
H 0.2058 1.6698 2.6087
H -1.6856 2.8633 0.4759
H 0.5749 0.9606 0.2564
H 0.4130 -0.3818 -1.7660
H -0.1260 0.5195 -3.2036
H 1.3211 1.0290 -2.3155
C -0.5044 -2.6169 0.2621
C 0.8106 -2.9701 -0.1882
C 1.6434 -2.0230 0.3019
O 0.9462 -1.1012 1.0261
C -0.3628 -1.4851 0.9896
H -1.4252 -3.1373 0.0706
H 1.0914 -3.8136 -0.7927
H 2.7040 -1.8660 0.2405
H -1.0507 -0.8458 1.5127